**Isomers, computed (gas phase, 298.15 K, ±1.3 kJ/mol)**

**C6H10OS**

isomer          ΔH relative to the lowest isomer listed (kJ/mol)
C=C(/C=C/S)COC  0
C=C(/C=C\S)COC  8

**C18H22BNO3**

isomer                                             ΔH relative to the lowest isomer listed (kJ/mol)
OB(O)[C@@]1(Oc2ccc3cnccc3c2)CC[C@H]2CCCC[C@@H]21   0
OB(O)[C@@]1(Oc2ccc3cnccc3c2)CC[C@H]2CCCC[C@H]21    17
OB(O)[C@@]1(Oc2ccc3cnccc3c2)CC[C@@H]2CCCC[C@@H]21  23
OB(O)[C@@]1(Oc2ccc3cnccc3c2)CC[C@@H]2CCCC[C@H]21   28

**C11H14BFN2O6**

isomer                                              ΔH relative to the lowest isomer listed (kJ/mol)
NC(=O)[C@@H]1CCN[C@](Oc2ccoc2)(B(O)O)[C@@]1(F)C=O   0
NC(=O)[C@@H]1CCN[C@](Oc2ccoc2)(B(O)O)[C@]1(F)C=O    2
NC(=O)[C@@H]1CCN[C@@](Oc2ccoc2)(B(O)O)[C@@]1(F)C=O  18